# Heart of single atoms of N, N20, computed

Start (Å):
N (0.03, 1.33, 0.08); N (0.57, 2.43, 0.08); N (1.50, 3.04, 0.00); N (2.87, 2.94, -0.10); N (3.87, 2.16, -0.00); N (4.17, 0.95, 0.08); N (3.75, -0.11, 0.04); N (3.06, -1.17, 0.06); N (1.90, -2.07, -0.02); N (1.10, -2.91, -0.07); N (0.21, -3.96, -0.02); N (-1.10, -2.89, 0.02); N (-2.07, -2.19, -0.04); N (-2.98, -1.30, -0.00); N (-3.73, -0.18, -0.03); N (-4.08, 0.98, 0.02); N (-3.86, 2.13, 0.07); N (-2.92, 3.05, -0.05); N (-1.66, 3.10, -0.01); N (-0.64, 2.39, -0.01)

Relaxed: 2 N6, 2 N3 and N2 (nitrogen)
Energy released: 2526 kJ/mol, ±2%

Heated to 2200 K, 1.5 ps at each temperature: 3 N3, 5 N2 and N

---

# Table of single atoms of C and H, C11H10

Start (Å):
C (-1.30, -1.54, 0.02); H (-0.14, -1.61, -0.01); C (1.08, -1.47, -0.01); H (2.03, -1.58, -0.10); C (2.29, -0.77, -0.04); H (2.28, 0.44, -0.04); C (2.41, 1.54, 0.05); H (1.08, 1.54, -0.00); C (0.11, 1.57, 0.01); H (-1.01, 1.50, 0.03); C (-2.17, 1.53, -0.07); H (-2.35, 0.73, 0.07); C (-2.32, -0.35, -0.04); H (-2.36, -1.55, -1.09); C (-2.40, -1.55, -2.44); H (-2.31, 1.63, -1.21); C (-2.41, 1.56, -2.24); H (2.44, -1.55, -1.22); C (2.42, -1.60, -2.31); H (2.38, 1.51, -1.21); C (2.29, 1.60, -2.37)

Relaxed: C8H7 and C3H3
Energy released: 1411 kcal/mol, ±2%

Relaxed positions (Å):
C -3.51 -1.93 -0.46
H 0.78 -1.39 -1.24
C 1.53 -2.16 -1.19
H 1.24 -3.14 -0.84
C 2.83 -1.90 -1.56
H 3.30 1.33 -1.38
C 2.61 2.15 -1.18
H 2.95 2.69 -0.29
C 0.15 1.17 -0.73
H -3.04 1.17 1.74
C -3.00 1.40 0.68
H -4.02 1.43 0.29
C -2.88 -0.91 -0.28
H -4.05 -2.83 -0.65
C -2.22 0.33 -0.06
H -2.54 2.37 0.55
C -0.99 0.52 -0.52
H 4.98 -1.52 -2.23
C 3.99 -1.67 -1.89
H 2.62 2.84 -2.02
C 1.27 1.63 -0.96

Heated to 2200 K, 1.5 ps at each temperature: C11H10